Reaction energies (calculated, gas phase, 298.15 K, machine-learned potential, ±2 kJ/mol)

| reaction | type | heat of reaction (kJ/mol) | Gibbs energy of reaction (kJ/mol) |
| --- | --- | --- | --- |
| Oc1cc(S)on1 + ClCl (chlorine) → Oc1noc(S)c1Cl + Cl (hydrogen chloride) | chlorination of the aromatic ring | -101 | -97 |
| Oc1cc(S)on1 + O[N+](=O)[O-] (nitric acid) → O=[N+]([O-])c1c(O)noc1S + O (water) | nitration of the aromatic ring with nitric acid | -115 | -103 |
| Sc1cc(Br)no1 + Cl (hydrogen chloride) → Sc1cc(Cl)no1 + Br (hydrogen bromide) | exchange of bromine for chlorine | 4 | 5 |
| Sc1cc(Br)no1 + ClCl (chlorine) → Sc1onc(Br)c1Cl + Cl (hydrogen chloride) | chlorination of the aromatic ring | -102 | -98 |
| Sc1cc(Br)no1 + O[N+](=O)[O-] (nitric acid) → O=[N+]([O-])c1c(Br)noc1S + O (water) | nitration of the aromatic ring with nitric acid | -97 | -87 |
| Sc1cc(Br)on1 + Cl (hydrogen chloride) → Sc1cc(Cl)on1 + Br (hydrogen bromide) | exchange of bromine for chlorine | 3 | 4 |
| Sc1cc(Br)on1 + ClCl (chlorine) → Sc1noc(Br)c1Cl + Cl (hydrogen chloride) | chlorination of the aromatic ring | -101 | -100 |
| Sc1cc(Br)on1 + O[N+](=O)[O-] (nitric acid) → O=[N+]([O-])c1c(S)noc1Br + O (water) | nitration of the aromatic ring with nitric acid | -92 | -85 |